## Conformers (computed, gas phase, atoms numbered as in the SMILES, hydrogens last, from a machine-learned potential, ±0.1 kcal/mol)

### CCc1ccc(CC)cc1

conformer,shape,relative energy (kcal/mol)
1,C1-C2-C3-C4 89°; C5-C6-C7-C8 89°,0.00
2,C1-C2-C3-C4 -89°; C5-C6-C7-C8 90°,0.02
3,C1-C2-C3-C4 -93°; C5-C6-C7-C8 76°,0.07

### CCc1ccc(CN)cc1

conformer,shape,relative energy (kcal/mol)
1,C1-C2-C3-C4 89°; C5-C6-C7-N8 88°; C6-C7-N8-H20 57°,0.00
2,C1-C2-C3-C4 89°; C5-C6-C7-N8 -89°; C6-C7-N8-H20 57°,0.00
3,C1-C2-C3-C4 81°; C5-C6-C7-N8 -45°; C6-C7-N8-H20 -64°,0.09
4,C1-C2-C3-C4 -87°; C5-C6-C7-N8 -138°; C6-C7-N8-H20 -177°,0.09

### CCc1ccc(CO)cc1

conformer,shape,relative energy (kcal/mol)
1,C1-C2-C3-C4 -84°; C5-C6-C7-O8 -50°; C6-C7-O8-H20 -54°,0.00
2,C1-C2-C3-C4 -90°; C5-C6-C7-O8 118°; C6-C7-O8-H20 -51°,0.03
3,C1-C2-C3-C4 88°; C5-C6-C7-O8 153°; C6-C7-O8-H20 172°,1.13

### CCc1ccc(Cc2ccccc2)cc1

conformer,shape,relative energy (kcal/mol)
1,C1-C2-C3-C4 -91°; C5-C6-C7-C8 54°; C6-C7-C8-C9 59°,0.00
2,C1-C2-C3-C4 -84°; C5-C6-C7-C8 121°; C6-C7-C8-C9 -50°,0.01
3,C1-C2-C3-C4 86°; C5-C6-C7-C8 115°; C6-C7-C8-C9 -51°,0.03
4,C1-C2-C3-C4 89°; C5-C6-C7-C8 116°; C6-C7-C8-C9 -63°,0.05
5,C1-C2-C3-C4 -95°; C5-C6-C7-C8 62°; C6-C7-C8-C9 -115°,0.06

### CCc1ccc(N(C)C)cc1

conformer,shape,relative energy (kcal/mol)
1,C1-C2-C3-C4 89°; C5-C6-N7-C8 19°,0.00
2,C1-C2-C3-C4 -173°; C5-C6-N7-C8 22°,0.85

### CCc1ccc(S(C)(=O)=O)cc1

conformer,shape,relative energy (kcal/mol)
1,C1-C2-C3-C4 90°; C5-C6-S7-C8 91°,0.00
2,C1-C2-C3-C4 -89°; C5-C6-S7-C8 91°,0.04